Proton affinities (computed, isolated molecules, 298.15 K, ±2 kJ/mol)

Cc1cccnc1S(C)(=O)=O

ion formed,atom,proton affinity (kJ/mol)
Cc1ccc[nH+]c1S(C)(=O)=O,N,912.5
Cc1cccnc1S(C)(=O)=[OH+],O,851.3

CC(=O)Oc1ccc(C2CC2)s1

ion formed,atom,proton affinity (kJ/mol)
CC(=[OH+])Oc1ccc(C2CC2)s1,O,836.0

CCC(=O)OO

ion formed,atom,proton affinity (kJ/mol)
CCC(=[OH+])OO,O,782.0

CCC(C)CCCN

ion formed,atom,proton affinity (kJ/mol)
CCC(C)CCC[NH3+],N,927.4